## Computed bond strengths of CSC(O)C(=O)OCN(C)C (gas phase, 298.15 K, machine-learned potential, ±0.5 kcal/mol)

| bond | radicals formed | bond dissociation enthalpy (kcal/mol) |
| --- | --- | --- |
| C-S | [CH3] (methyl radical) + CN(C)COC(=O)C(O)[S] | 75.8 |
| C-S | C[S] + CN(C)COC(=O)[CH]O | 59.7 |
| C-O | CS[CH]C(=O)OCN(C)C + [OH] (hydroxyl radical) | 83.8 |
| C-C | CS[CH]O + CN(C)CO[C]=O | 85.2 |
| C-O | CSC(O)[C]=O + CN(C)C[O] | 102.6 |
| C-O | CSC(O)C([O])=O + [CH2]N(C)C | 84.1 |
| C-N | [CH2]OC(=O)C(O)SC + C[N]C | 85.7 |
| C-N | C[N]COC(=O)C(O)SC + [CH3] (methyl radical) | 83.7 |
| C-H | [CH2]SC(O)C(=O)OCN(C)C + [H] (hydrogen atom) | 94.9 |
| C-H | CS[C](O)C(=O)OCN(C)C + [H] (hydrogen atom) | 85.5 |
| O-H | CSC([O])C(=O)OCN(C)C + [H] (hydrogen atom) | 106.6 |
| C-H | CSC(O)C(=O)O[CH]N(C)C + [H] (hydrogen atom) | 97.1 |
| C-H | [CH2]N(C)COC(=O)C(O)SC + [H] (hydrogen atom) | 94.6 |